Calculated conformers (gas phase, atoms numbered as in the SMILES, hydrogens last, from a machine-learned potential, ±0.4 kJ/mol):

Cc1ccc(C(=O)O[C@@H](c2nccnn2)[C@@H](O)[Si](C)(C)C)s1

conformer,shape,ΔE (kJ/mol)
1,C4-C5-C6-O7 4°; C5-C6-O8-C9 -174°; C6-O8-C9-C10 69°; O8-C9-C10-N11 12°; O8-C9-C16-O17 -67°,0.0
2,C4-C5-C6-O7 3°; C5-C6-O8-C9 179°; C6-O8-C9-C10 63°; O8-C9-C10-N11 -135°; O8-C9-C16-O17 60°,2.0
3,C4-C5-C6-O7 -178°; C5-C6-O8-C9 -180°; C6-O8-C9-C10 61°; O8-C9-C10-N11 -137°; O8-C9-C16-O17 -60°; hydrogen bond O17-H···N15 2.07 Å,2.1
4,C4-C5-C6-O7 1°; C5-C6-O8-C9 -177°; C6-O8-C9-C10 71°; O8-C9-C10-N11 -175°; O8-C9-C16-O17 163°; hydrogen bond O17-H···N11 2.12 Å,4.4
5,C4-C5-C6-O7 -175°; C5-C6-O8-C9 -176°; C6-O8-C9-C10 72°; O8-C9-C10-N11 -176°; O8-C9-C16-O17 164°; hydrogen bond O17-H···N11 2.11 Å,5.4

C#CCCC(=O)/C=C\[Si](C)(C)C

conformer,shape,ΔE (kJ/mol)
1,C2-C3-C4-C5 179°; C3-C4-C5-O6 -1°; C4-C5-C7-C8 177°; C7-C8-Si9-C10 -178°,0.0
2,C2-C3-C4-C5 -70°; C3-C4-C5-O6 -14°; C4-C5-C7-C8 -173°; C7-C8-Si9-C10 -68°,3.0
3,C2-C3-C4-C5 69°; C3-C4-C5-O6 17°; C4-C5-C7-C8 170°; C7-C8-Si9-C10 -173°,3.0
4,C2-C3-C4-C5 -57°; C3-C4-C5-O6 117°; C4-C5-C7-C8 163°; C7-C8-Si9-C10 -169°,7.4

c1cnc(-c2ccncc2)c(C2CCC2)c1

conformer,shape,ΔE (kJ/mol)
1,N3-C4-C5-C6 50°; C4-C11-C12-C13 157°,0.0
2,N3-C4-C5-C6 132°; C4-C11-C12-C13 104°,5.0
3,N3-C4-C5-C6 124°; C4-C11-C12-C13 -166°,9.5
4,N3-C4-C5-C6 101°; C4-C11-C12-C13 73°,16.2

CCN(C)c1oncc1OC

conformer,shape,ΔE (kJ/mol)
1,C1-C2-N3-C4 -72°; C2-N3-C5-O6 -157°; C8-C9-O10-C11 6°,0.0
2,C1-C2-N3-C4 70°; C2-N3-C5-O6 -14°; C8-C9-O10-C11 6°,1.5
3,C1-C2-N3-C4 -152°; C2-N3-C5-O6 4°; C8-C9-O10-C11 -110°,2.1
4,C1-C2-N3-C4 -176°; C2-N3-C5-O6 60°; C8-C9-O10-C11 176°,3.7

COC(=O)CC(=O)/C=C/SC

conformer,shape,ΔE (kJ/mol)
1,C1-O2-C3-O4 1°; O2-C3-C5-C6 85°; C3-C5-C6-O7 -127°; C5-C6-C8-C9 -180°; C8-C9-S10-C11 180°,0.0
2,C1-O2-C3-O4 4°; O2-C3-C5-C6 82°; C3-C5-C6-O7 0°; C5-C6-C8-C9 -180°; C8-C9-S10-C11 179°,0.5
3,C1-O2-C3-O4 4°; O2-C3-C5-C6 84°; C3-C5-C6-O7 -1°; C5-C6-C8-C9 -179°; C8-C9-S10-C11 -177°,0.5
4,C1-O2-C3-O4 1°; O2-C3-C5-C6 -160°; C3-C5-C6-O7 115°; C5-C6-C8-C9 -178°; C8-C9-S10-C11 176°,2.5
5,C1-O2-C3-O4 1°; O2-C3-C5-C6 179°; C3-C5-C6-O7 -118°; C5-C6-C8-C9 176°; C8-C9-S10-C11 178°,2.6

C#CC/N=C/C(C)=O

conformer,shape,ΔE (kJ/mol)
1,C2-C3-N4-C5 123°; N4-C5-C6-C7 2°,0.0
2,C2-C3-N4-C5 -179°; N4-C5-C6-C7 0°,7.0